**Electron affinities of radicals (computed, isolated molecules, 298.15 K, from a machine-learned potential, ±2 kJ/mol)**

radical	anion	electron affinity (kJ/mol)
[CH2]C(=O)CC1COCO1	[CH2-]C(=O)CC1COCO1	210.7
CC(=O)[CH]C1COCO1	CC(=O)[CH-]C1COCO1	211.7
[CH2]C(=O)OC1COCO1	[CH2-]C(=O)OC1COCO1	201.3
COC(=O)[C]1COCO1	COC(=O)[C-]1COCO1	135.1
[CH2]S(=O)(=O)C1COCO1	[CH2-]S(=O)(=O)C1COCO1	242.5
CS(=O)(=O)[C]1COCO1	CS(=O)(=O)[C-]1COCO1	187.4
[CH2]S(=O)C1COCO1	[CH2-]S(=O)C1COCO1	200.1
CS(=O)[C]1COCO1	CS(=O)[C-]1COCO1	165.0